Electron affinities of radicals (calculated, gas phase, 298.15 K, ±0.02 eV)

{"radical": "CC(=O)[CH]C1CCCO1", "anion": "CC(=O)[CH-]C1CCCO1", "electron_affinity_ev": 1.912}
{"radical": "[CH2]C(=O)CC1CCCO1", "anion": "[CH2-]C(=O)CC1CCCO1", "electron_affinity_ev": 1.966}
{"radical": "C=C[CH]C(=O)OCS", "anion": "C=C[CH-]C(=O)OCS", "electron_affinity_ev": 2.008}
{"radical": "C=CCC(=O)OC[S]", "anion": "C=CCC(=O)OC[S-]", "electron_affinity_ev": 2.456}